Molecules relaxed and distorted: computed positions (nm); atoms in the order of the SMILES, hydrogens last

## C[S@](=O)CC(=N)OCc1ccc(C(F)(F)F)cc1

49.1 kJ/mol higher:
atom x y z
C1 0.1327 -0.2310 -0.2932
S2 -0.0192 -0.3059 -0.3571
O3 -0.0545 -0.2405 -0.4818
C4 -0.1315 -0.2345 -0.2279
C5 -0.1226 -0.0836 -0.2207
N6 -0.1341 0.0011 -0.3101
O7 -0.0839 -0.0480 -0.0947
C8 -0.0615 0.0936 -0.0803
C9 -0.0184 0.1134 0.0655
C10 -0.1146 0.1033 0.1663
C11 -0.0744 0.1220 0.2979
C12 0.0611 0.1493 0.3285
C13 0.0978 0.1653 0.4727
F14 0.2182 0.2238 0.4846
F15 0.0079 0.2352 0.5403
F16 0.1112 0.0458 0.5351
C17 0.1520 0.1608 0.2253
C18 0.1113 0.1425 0.0928
H19 0.2102 -0.2677 -0.3682
H20 0.1198 -0.1216 -0.3062
H21 0.1471 -0.2577 -0.1968
H22 -0.1102 -0.2802 -0.1360
H23 -0.2319 -0.2591 -0.2630
H24 -0.1604 -0.0451 -0.4020
H25 0.0117 0.1304 -0.1479
H26 -0.1560 0.1483 -0.1017
H27 -0.2182 0.0863 0.1438
H28 -0.1457 0.1147 0.3790
H29 0.2578 0.1813 0.2484
H30 0.1867 0.1521 0.0165

Relaxed:
atom x y z
C1 0.1306 -0.2296 -0.2977
S2 -0.0218 -0.3047 -0.3558
O3 -0.0551 -0.2393 -0.4846
C4 -0.1325 -0.2326 -0.2305
C5 -0.1190 -0.0834 -0.2214
N6 -0.1341 0.0014 -0.3140
O7 -0.0816 -0.0469 -0.0966
C8 -0.0626 0.0943 -0.0784
C9 -0.0199 0.1149 0.0636
C10 -0.1132 0.1060 0.1669
C11 -0.0742 0.1232 0.2987
C12 0.0592 0.1500 0.3280
C13 0.1006 0.1651 0.4714
F14 0.2189 0.2259 0.4838
F15 0.0115 0.2364 0.5414
F16 0.1111 0.0461 0.5325
C17 0.1532 0.1593 0.2263
C18 0.1131 0.1416 0.0943
H19 0.2095 -0.2666 -0.3626
H20 0.1220 -0.1215 -0.3069
H21 0.1491 -0.2597 -0.1948
H22 -0.1112 -0.2804 -0.1351
H23 -0.2321 -0.2608 -0.2641
H24 -0.1564 -0.0461 -0.4012
H25 0.0126 0.1298 -0.1488
H26 -0.1560 0.1456 -0.1008
H27 -0.2169 0.0858 0.1435
H28 -0.1468 0.1169 0.3785
H29 0.2563 0.1807 0.2498
H30 0.1860 0.1491 0.0147

## C#CC[C@](O)(CBr)OC

30.6 kJ/mol higher:
atom x y z
C1 0.0586 -0.2887 0.0230
C2 -0.0033 -0.1882 0.0470
C3 -0.0774 -0.0657 0.0749
C4 -0.0424 0.0490 -0.0212
O5 -0.1154 0.1582 0.0272
C6 -0.0834 0.0109 -0.1626
Br7 -0.0673 0.1614 -0.2839
O8 0.0836 0.0736 -0.0268
C9 0.1566 0.1037 0.0971
H10 0.1131 -0.3775 0.0024
H11 -0.0574 -0.0317 0.1764
H12 -0.1846 -0.0836 0.0683
H13 -0.1081 0.2284 -0.0386
H14 -0.0192 -0.0676 -0.2010
H15 -0.1877 -0.0188 -0.1653
H16 0.0997 0.1776 0.1537
H17 0.1689 0.0129 0.1564
H18 0.2546 0.1440 0.0737

Relaxed:
atom x y z
C1 0.0586 -0.2887 0.0230
C2 -0.0033 -0.1882 0.0470
C3 -0.0774 -0.0657 0.0749
C4 -0.0424 0.0490 -0.0212
O5 -0.1154 0.1582 0.0272
C6 -0.0834 0.0109 -0.1626
Br7 -0.0673 0.1614 -0.2839
O8 0.0946 0.0757 -0.0273
C9 0.1566 0.1037 0.0971
H10 0.1131 -0.3775 0.0024
H11 -0.0574 -0.0317 0.1764
H12 -0.1846 -0.0836 0.0683
H13 -0.1081 0.2284 -0.0386
H14 -0.0192 -0.0676 -0.2010
H15 -0.1877 -0.0188 -0.1653
H16 0.0997 0.1776 0.1537
H17 0.1689 0.0129 0.1564
H18 0.2546 0.1440 0.0737

## OCCc1ccc(-c2cccs2)s1

24.6 kJ/mol higher:
atom x y z
O1 -0.3805 0.0101 -0.1112
C2 -0.3631 -0.0973 -0.0210
C3 -0.2446 -0.1840 -0.0627
C4 -0.1160 -0.1110 -0.0701
C5 -0.0575 -0.0453 -0.1785
C6 0.0633 0.0206 -0.1442
C7 0.0907 0.0126 -0.0105
C8 0.2083 0.0723 0.0569
C9 0.2244 0.0969 0.1917
C10 0.3494 0.1552 0.2212
C11 0.4276 0.1729 0.1141
S12 0.3452 0.1191 -0.0323
S13 -0.0207 -0.0802 0.0735
H14 -0.2963 0.0589 -0.1179
H15 -0.3411 -0.0574 0.0799
H16 -0.4529 -0.1505 -0.0186
H17 -0.2681 -0.2262 -0.1608
H18 -0.2401 -0.2692 0.0071
H19 -0.1007 -0.0545 -0.2751
H20 0.1179 0.0766 -0.2176
H21 0.1489 0.0678 0.2659
H22 0.3823 0.1846 0.3200
H23 0.5256 0.2173 0.1089

Relaxed:
atom x y z
O1 -0.3805 0.0116 -0.1126
C2 -0.3601 -0.0942 -0.0212
C3 -0.2446 -0.1849 -0.0633
C4 -0.1153 -0.1101 -0.0695
C5 -0.0586 -0.0481 -0.1775
C6 0.0603 0.0228 -0.1456
C7 0.0936 0.0144 -0.0128
C8 0.2074 0.0721 0.0560
C9 0.2232 0.0958 0.1903
C10 0.3489 0.1538 0.2218
C11 0.4264 0.1736 0.1111
S12 0.3479 0.1204 -0.0314
S13 -0.0216 -0.0820 0.0724
H14 -0.2979 0.0605 -0.1190
H15 -0.3419 -0.0558 0.0796
H16 -0.4529 -0.1511 -0.0198
H17 -0.2661 -0.2256 -0.1620
H18 -0.2375 -0.2685 0.0066
H19 -0.1011 -0.0537 -0.2767
H20 0.1186 0.0790 -0.2171
H21 0.1466 0.0736 0.2632
H22 0.3800 0.1803 0.3217
H23 0.5252 0.2161 0.1057